Computed conformers (gas phase, atoms numbered as in the SMILES, hydrogens last, ±0.4 kJ/mol):

**Cc1ccccc1CN[C@@H]1CC[C@@H](S(N)(=O)=O)NC1**

conformer,shape,relative energy (kJ/mol)
1,C6-C7-C8-N9 109°; C7-C8-N9-C10 -67°; C8-N9-C10-C11 -70°; C12-C13-S14-N15 -176°; C13-S14-N15-H36 -53°; N9 on C10 equatorial; S14 on C13 equatorial,0.0
2,C6-C7-C8-N9 -119°; C7-C8-N9-C10 83°; C8-N9-C10-C11 -55°; C12-C13-S14-N15 -70°; C13-S14-N15-H36 121°; N9 on C10 axial; S14 on C13 axial,3.2
3,C6-C7-C8-N9 56°; C7-C8-N9-C10 72°; C8-N9-C10-C11 67°; C12-C13-S14-N15 61°; C13-S14-N15-H36 -74°; N9 on C10 equatorial; S14 on C13 equatorial,12.4
4,C6-C7-C8-N9 -108°; C7-C8-N9-C10 70°; C8-N9-C10-C11 -169°; C12-C13-S14-N15 -66°; C13-S14-N15-H36 -115°,13.6
5,C6-C7-C8-N9 72°; C7-C8-N9-C10 64°; C8-N9-C10-C11 -159°; C12-C13-S14-N15 -50°; C13-S14-N15-H36 -124°; N9 on C10 equatorial; S14 on C13 equatorial,14.8

**Cc1ccccc1CN[C@@H]1CC[C@H](S(N)(=O)=O)NC1**

conformer,shape,relative energy (kJ/mol)
1,C6-C7-C8-N9 -105°; C7-C8-N9-C10 -177°; C8-N9-C10-C11 -66°; C12-C13-S14-N15 178°; C13-S14-N15-H36 -111°; N9 on C10 equatorial; S14 on C13 axial,0.0
2,C6-C7-C8-N9 -22°; C7-C8-N9-C10 -75°; C8-N9-C10-C11 -70°; C12-C13-S14-N15 178°; C13-S14-N15-H36 124°; N9 on C10 equatorial; S14 on C13 axial,2.4
3,C6-C7-C8-N9 108°; C7-C8-N9-C10 -70°; C8-N9-C10-C11 -144°; C12-C13-S14-N15 -54°; C13-S14-N15-H36 -112°; N9 on C10 equatorial; S14 on C13 axial,6.3
4,C6-C7-C8-N9 13°; C7-C8-N9-C10 177°; C8-N9-C10-C11 -160°; C12-C13-S14-N15 -53°; C13-S14-N15-H36 -114°; N9 on C10 equatorial; S14 on C13 axial,9.2
5,C6-C7-C8-N9 -86°; C7-C8-N9-C10 -163°; C8-N9-C10-C11 63°; C12-C13-S14-N15 179°; C13-S14-N15-H36 -110°; N9 on C10 equatorial; S14 on C13 axial,10.2